A distorted molecule: calculated positions (nm), relaxed positions (nm), forces (kJ/mol/nm, ±9) and work on the way back, half of force times distance (kJ/mol); atoms in the order of the SMILES, hydrogens last

C[S@@](=O)CC(=O)OC(=O)Cc1ccc(Cl)cc1

Positions:
C1 0.0584 -0.1699 -0.3854
S2 0.1504 -0.1812 -0.2149
O3 0.1285 -0.0491 -0.1438
C4 0.0220 -0.2971 -0.1182
C5 -0.1191 -0.2602 -0.1326
O6 -0.2089 -0.3188 -0.2073
O7 -0.1617 -0.1280 -0.0951
C8 -0.1021 -0.0681 0.0063
O9 -0.0541 -0.1376 0.0844
C10 -0.1195 0.0763 0.0022
C11 -0.0357 0.1466 0.1132
C12 0.0957 0.1660 0.1158
C13 0.1666 0.2278 0.2137
C14 0.0868 0.2843 0.3173
Cl15 0.1795 0.3741 0.4359
C16 -0.0483 0.2864 0.3231
C17 -0.1048 0.2173 0.2145
H18 -0.0500 -0.1271 -0.3622
H19 0.0539 -0.2800 -0.4151
H20 0.1119 -0.1148 -0.4400
H21 0.0526 -0.2980 -0.0309
H22 0.0427 -0.3898 -0.1623
H23 -0.2241 0.0788 0.0085
H24 -0.0650 0.1024 -0.0963
H25 0.1534 0.1069 0.0539
H26 0.2853 0.2256 0.2144
H27 -0.0949 0.3305 0.4023
H28 -0.2181 0.2064 0.2229

Relaxed positions:
C1 0.0531 -0.1768 -0.3720
S2 0.1409 -0.1799 -0.2154
O3 0.1257 -0.0449 -0.1558
C4 0.0281 -0.2930 -0.1271
C5 -0.1162 -0.2539 -0.1419
O6 -0.1962 -0.3187 -0.2025
O7 -0.1521 -0.1289 -0.0976
C8 -0.0934 -0.0711 0.0139
O9 -0.0431 -0.1356 0.1008
C10 -0.1122 0.0778 0.0085
C11 -0.0410 0.1496 0.1192
C12 0.0985 0.1544 0.1201
C13 0.1662 0.2204 0.2217
C14 0.0935 0.2820 0.3228
Cl15 0.1776 0.3649 0.4496
C16 -0.0450 0.2784 0.3240
C17 -0.1116 0.2118 0.2216
H18 -0.0445 -0.1310 -0.3579
H19 0.0436 -0.2782 -0.4105
H20 0.1135 -0.1163 -0.4393
H21 0.0612 -0.2909 -0.0237
H22 0.0415 -0.3921 -0.1701
H23 -0.2198 0.0969 0.0112
H24 -0.0764 0.1096 -0.0894
H25 0.1537 0.1055 0.0410
H26 0.2741 0.2244 0.2229
H27 -0.0996 0.3270 0.4035
H28 -0.2198 0.2086 0.2221

Forces:
C1 -5623 -5245 6283
S2 -2657 1305 733
O3 709 -974 -1020
C4 -1566 660 -8116
C5 -5496 48 -4139
O6 4625 2070 3650
O7 -685 -1977 -3031
C8 -516 535 -1346
O9 2760 -2063 4661
C10 4227 781 -376
C11 -4891 1536 904
C12 2534 -1383 -585
C13 984 855 1808
C14 3596 940 -82
Cl15 -171 -63 301
C16 1200 -2016 -3182
C17 -3165 -785 726
H18 2300 -895 -559
H19 -71 1532 22
H20 4039 4147 -4235
H21 2950 389 7983
H22 -202 -1416 -703
H23 -1425 1421 -184
H24 -1639 8 1104
H25 1111 -802 -1840
H26 -2855 260 140
H27 -1507 977 1585
H28 1430 158 -501

Work:
C1 75.1
S2 13.3
O3 3.1
C4 32.7
C5 11.4
O6 38.2
O7 1.4
C8 -8.2
O9 51.3
C10 14.8
C11 18.0
C12 10.3
C13 3.9
C14 10.7
Cl15 2.5
C16 8.6
C17 15.5
H18 6.9
H19 1.8
H20 -1.4
H21 42.8
H22 4.5
H23 9.5
H24 13.2
H25 12.6
H26 16.4
H27 2.8
H28 -0.8

Sum of the work: 411.0 kJ/mol. Energy above the relaxed shape: 403.0 kJ/mol